**Calculated geometry and vibrations of CNc1cc(Br)c2ocnc2c1, C8H7BrN2O (gas phase, Å, at the energy minimum)**

Harmonic vibrations (cm^-1): 82, 132, 138, 158, 196, 238, 249, 279, 358, 384, 450, 503, 521, 602, 621, 640, 647, 758, 825, 851, 857, 877, 882, 935, 992, 1080, 1122, 1151, 1162, 1178, 1228, 1247, 1319, 1336, 1372, 1434, 1466, 1496, 1517, 1534, 1540, 1562, 1642, 1667, 3001, 3085, 3141, 3190, 3229, 3279, 3620
Zero-point energy: 369 kJ/mol
Entropy at 298.15 K (vibrations below 60 cm^-1 counted as 60): 423.5 J/(mol K)
Rotational constants (GHz): 0.928, 0.511, 0.331

19
C8H7BrN2O
C -1.37 0.16 0.51
H -4.34 1.17 0.98
N -2.52 0.13 1.30
C 0.82 -0.26 -0.31
H 2.44 -0.91 1.81
O -2.88 1.51 -0.44
H 3.51 -1.90 0.80
C -0.15 -0.49 0.66
H 2.78 -0.40 -0.75
C -1.61 1.02 -0.56
C -3.34 0.92 0.69
C 0.56 0.62 -1.39
N 2.05 -0.91 -0.28
C 2.48 -1.56 0.94
H 1.33 0.78 -2.13
Br -0.99 2.44 -2.95
H 1.87 -2.44 1.13
H 0.02 -1.15 1.50
C -0.65 1.26 -1.52